Computed electron affinities of radicals (isolated molecules, 298.15 K, machine-learned potential, ±1.8 kJ/mol):

radical: anion | electron affinity (kJ/mol)
- C=C=C[CH]C(=O)O: C=C=C[CH-]C(=O)O | 177.0
- C=C=CCC([O])=O: C=C=CCC(=O)[O-] | 344.3
- C=C=C[N]C(C)=O: C=C=C[N-]C(C)=O | 241.6
- [CH2]C(=O)NC=C=C: C=C=CNC([CH2-])=O | 180.9
- [CH2]C(=O)OC=C=C: C=C=COC([CH2-])=O | 207.7
- [CH2]S(=O)C=C=C: C=C=CS([CH2-])=O | 184.2